Bond strengths, computed (isolated molecules, 298.15 K, some bonds left out, ±0.02 eV)

CC(=O)NNC(=O)NC1CCC1:

| bond | radicals formed | bond dissociation enthalpy (eV) |
| --- | --- | --- |
| C-C | [CH3] + O=[C]NNC(=O)NC1CCC1 | 3.951 |
| C-N | C[C]=O + [NH]NC(=O)NC1CCC1 | 3.213 |
| N-N | CC([NH])=O + [NH]C(=O)NC1CCC1 | 3.385 |
| C-N | CC(=O)N[NH] + O=[C]NC1CCC1 | 3.233 |
| C-N | CC(=O)NN[C]=O + [NH]C1CCC1 | 4.211 |
| C-N | CC(=O)NNC([NH])=O + [CH]1CCC1 | 4.031 |
| C-H | [CH2]C(=O)NNC(=O)NC1CCC1 + [H] | 4.268 |
| N-H | CC(=O)[N]NC(=O)NC1CCC1 + [H] | 3.437 |
| N-H | CC(=O)N[N]C(=O)NC1CCC1 + [H] | 3.404 |
| N-H | CC(=O)NNC(=O)[N]C1CCC1 + [H] | 4.372 |
| C-H | CC(=O)NNC(=O)N[C]1CCC1 + [H] | 4.105 |
| C-H | CC(=O)NNC(=O)NC1[CH]CC1 + [H] | 4.385 |
| C-H | CC(=O)NNC(=O)NC1C[CH]C1 + [H] | 4.385 |

N=C(Cc1ccccc1)OCCC(=O)O:

| bond | radicals formed | bond dissociation enthalpy (eV) |
| --- | --- | --- |
| C-C | N=[C]OCCC(=O)O + [CH2]c1ccccc1 | 3.619 |
| C-C | [CH2]C(=N)OCCC(=O)O + [c]1ccccc1 | 4.245 |
| C-O | N=[C]Cc1ccccc1 + [O]CCC(=O)O | 4.345 |
| C-O | N=C([O])Cc1ccccc1 + [CH2]CC(=O)O | 3.517 |
| C-C | [CH2]OC(=N)Cc1ccccc1 + [CH2]C(=O)O | 3.715 |
| C-C | [CH2]COC(=N)Cc1ccccc1 + O=[C]O | 4.049 |
| C-O | N=C(Cc1ccccc1)OCC[C]=O + [OH] | 4.753 |
| N-H | [N]=C(Cc1ccccc1)OCCC(=O)O + [H] | 4.334 |
| C-H | N=C([CH]c1ccccc1)OCCC(=O)O + [H] | 3.798 |
| C-H | N=C(Cc1[c]cccc1)OCCC(=O)O + [H] | 4.893 |
| C-H | N=C(Cc1c[c]ccc1)OCCC(=O)O + [H] | 4.890 |
| C-H | N=C(Cc1cc[c]cc1)OCCC(=O)O + [H] | 4.900 |
| C-H | N=C(Cc1ccccc1)O[CH]CC(=O)O + [H] | 4.278 |
| C-H | N=C(Cc1ccccc1)OC[CH]C(=O)O + [H] | 4.211 |
| O-H | N=C(Cc1ccccc1)OCCC([O])=O + [H] | 4.746 |

CC(=O)ON1CCC(C=O)C1:

| bond | radicals formed | bond dissociation enthalpy (eV) |
| --- | --- | --- |
| C-C | [CH3] + O=[C]ON1CCC(C=O)C1 | 4.004 |
| C-O | C[C]=O + [O]N1CCC(C=O)C1 | 2.895 |
| N-O | CC([O])=O + O=CC1CC[N]C1 | 2.252 |
| C-C | CC(=O)ON1C[CH]CC1 + [CH]=O | 3.551 |
| C-H | [CH2]C(=O)ON1CCC(C=O)C1 + [H] | 4.277 |
| C-H | CC(=O)ON1[CH]CC(C=O)C1 + [H] | 4.094 |
| C-H | CC(=O)ON1C[CH]C(C=O)C1 + [H] | 4.291 |
| C-H | CC(=O)ON1CC[C](C=O)C1 + [H] | 3.831 |
| C-H | CC(=O)ON1CCC([C]=O)C1 + [H] | 3.924 |
| C-H | CC(=O)ON1[CH]C(C=O)CC1 + [H] | 4.051 |

COc1cc(C2CC2)on1:

| bond | radicals formed | bond dissociation enthalpy (eV) |
| --- | --- | --- |
| C-O | [CH3] + [O]c1cc(C2CC2)on1 | 2.991 |
| C-O | C[O] + [c]1cc(C2CC2)on1 | 4.635 |
| C-C | COc1c[c]on1 + [CH]1CC1 | 5.230 |
| C-H | [CH2]Oc1cc(C2CC2)on1 + [H] | 4.315 |
| C-H | COc1[c]c(C2CC2)on1 + [H] | 5.286 |
| C-H | COc1cc([C]2CC2)on1 + [H] | 4.284 |
| C-H | COc1cc(C2[CH]C2)on1 + [H] | 4.717 |

C#CCNC(=O)OCBr:

| bond | radicals formed | bond dissociation enthalpy (eV) |
| --- | --- | --- |
| C-C | [C]#C + [CH2]NC(=O)OCBr | 5.048 |
| C-N | C#C[CH2] + [NH]C(=O)OCBr | 3.644 |
| C-N | C#CC[NH] + O=[C]OCBr | 4.467 |
| C-O | C#CCN[C]=O + [O]CBr | 4.175 |
| C-O | C#CCNC([O])=O + [CH2]Br | 3.809 |
| C-Br | C#CCNC(=O)O[CH2] + [Br] | 2.975 |
| C-H | [C]#CCNC(=O)OCBr + [H] | 5.808 |
| C-H | C#C[CH]NC(=O)OCBr + [H] | 3.583 |
| N-H | C#CC[N]C(=O)OCBr + [H] | 4.753 |
| C-H | C#CCNC(=O)O[CH]Br + [H] | 4.320 |

CC(=O)CC(=O)CC(=O)c1ccccc1:

| bond | radicals formed | bond dissociation enthalpy (eV) |
| --- | --- | --- |
| C-C | [CH3] + O=[C]CC(=O)CC(=O)c1ccccc1 | 3.710 |
| C-C | C[C]=O + [CH2]C(=O)CC(=O)c1ccccc1 | 3.344 |
| C-C | [CH2]C(C)=O + O=[C]CC(=O)c1ccccc1 | 3.442 |
| C-C | CC(=O)C[C]=O + [CH2]C(=O)c1ccccc1 | 3.431 |
| C-C | [CH2]C(=O)CC(C)=O + O=[C]c1ccccc1 | 3.391 |
| C-C | CC(=O)CC(=O)C[C]=O + [c]1ccccc1 | 4.283 |
| C-H | [CH2]C(=O)CC(=O)CC(=O)c1ccccc1 + [H] | 4.197 |
| C-H | CC(=O)[CH]C(=O)CC(=O)c1ccccc1 + [H] | 3.953 |
| C-H | CC(=O)CC(=O)[CH]C(=O)c1ccccc1 + [H] | 3.942 |
| C-H | CC(=O)CC(=O)CC(=O)c1[c]cccc1 + [H] | 4.856 |
| C-H | CC(=O)CC(=O)CC(=O)c1c[c]ccc1 + [H] | 4.894 |
| C-H | CC(=O)CC(=O)CC(=O)c1cc[c]cc1 + [H] | 4.896 |

C[Si](C)(C)C1(Cl)CCOCC1:

| bond | radicals formed | bond dissociation enthalpy (eV) |
| --- | --- | --- |
| C-Si | [CH3] + C[Si](C)C1(Cl)CCOCC1 | 4.011 |
| C-Si | C[Si](C)C + Cl[C]1CCOCC1 | 3.728 |
| C-Cl | C[Si](C)(C)[C]1CCOCC1 + [Cl] | 3.561 |
| C-H | [CH2][Si](C)(C)C1(Cl)CCOCC1 + [H] | 4.390 |